# Conformers (calculated, gas phase, atoms numbered as in the SMILES, hydrogens last, ±0.4 kJ/mol)

## OC/C=C\[C@@H]1C[C@@H]1C1CCC1

conformer: shape, energy above the lowest (kJ/mol)
1: H12-O1-C2-C3 -52°; O1-C2-C3-C4 121°; C3-C4-C5-C6 -152°; C6-C7-C8-C9 99°, 0.0
2: H12-O1-C2-C3 58°; O1-C2-C3-C4 -125°; C3-C4-C5-C6 165°; C6-C7-C8-C9 -164°, 4.4
3: H12-O1-C2-C3 -55°; O1-C2-C3-C4 124°; C3-C4-C5-C6 -58°; C6-C7-C8-C9 91°, 5.2
4: H12-O1-C2-C3 -50°; O1-C2-C3-C4 -5°; C3-C4-C5-C6 166°; C6-C7-C8-C9 96°, 5.6
5: H12-O1-C2-C3 57°; O1-C2-C3-C4 -130°; C3-C4-C5-C6 -50°; C6-C7-C8-C9 -163°, 6.2

## OC/C=C\[C@@H]1C[C@H]1C1CCC1

1: H12-O1-C2-C3 -53°; O1-C2-C3-C4 121°; C3-C4-C5-C6 -149°; C6-C7-C8-C9 162°, 0.0
2: H12-O1-C2-C3 51°; O1-C2-C3-C4 -116°; C3-C4-C5-C6 -147°; C6-C7-C8-C9 140°, 1.8
3: H12-O1-C2-C3 -58°; O1-C2-C3-C4 129°; C3-C4-C5-C6 -65°; C6-C7-C8-C9 -93°, 8.8
4: H12-O1-C2-C3 55°; O1-C2-C3-C4 -124°; C3-C4-C5-C6 141°; C6-C7-C8-C9 -68°, 9.3
5: H12-O1-C2-C3 -172°; O1-C2-C3-C4 -128°; C3-C4-C5-C6 143°; C6-C7-C8-C9 164°, 10.1

## OC/C=C/[C@@H]1C[C@@H]1[C@@H]1CO1

1: H11-O1-C2-C3 -55°; O1-C2-C3-C4 119°; C3-C4-C5-C6 -148°; C6-C7-C8-C9 55°, 0.0
2: H11-O1-C2-C3 -44°; O1-C2-C3-C4 106°; C3-C4-C5-C6 128°; C6-C7-C8-C9 51°, 7.7
3: H11-O1-C2-C3 57°; O1-C2-C3-C4 -120°; C3-C4-C5-C6 -23°; C6-C7-C8-C9 168°, 10.5
4: H11-O1-C2-C3 -62°; O1-C2-C3-C4 -6°; C3-C4-C5-C6 -21°; C6-C7-C8-C9 61°, 10.6
5: H11-O1-C2-C3 56°; O1-C2-C3-C4 -119°; C3-C4-C5-C6 115°; C6-C7-C8-C9 172°, 14.7